Bond dissociation enthalpies of N#Cc1c[nH]cn1, computed (gas phase, 298.15 K, ±1.8 kJ/mol):

{"bond": "N-H", "radicals_formed": "N#CC1=C[N]C=N1 + hydrogen atom ([H])", "bond_dissociation_enthalpy_kj_per_mol": 414}
{"bond": "C-H", "radicals_formed": "N#Cc1c[nH][c]n1 + hydrogen atom ([H])", "bond_dissociation_enthalpy_kj_per_mol": 493}
{"bond": "C-H", "radicals_formed": "N#Cc1[c][nH]cn1 + hydrogen atom ([H])", "bond_dissociation_enthalpy_kj_per_mol": 510}
{"bond": "C-C", "radicals_formed": "[C]#N + [c]1c[nH]cn1", "bond_dissociation_enthalpy_kj_per_mol": 578}